# Bond lengths and angles (calculated, gas phase, atoms numbered as in the SMILES, hydrogens last)

## CN(C)CCc1cccc(Br)c1

bond: length (Å)
C1-N2: 1.452
N2-C3: 1.452
N2-C4: 1.454
C4-C5: 1.527
C5-C6: 1.503
C6:C7: 1.394
C7:C8: 1.390
C8:C9: 1.391
C9:C10: 1.388
C10-Br11: 1.891
C10:C12: 1.388
C12:C6: 1.395
C1-H13: 1.101
C1-H14: 1.089
C1-H15: 1.089
C3-H16: 1.102
C3-H17: 1.088
C3-H18: 1.087
C4-H19: 1.092
C4-H20: 1.105
C5-H21: 1.090
C5-H22: 1.090
C7-H23: 1.082
C8-H24: 1.081
C9-H25: 1.079
C12-H26: 1.082

angle: value (degrees)
C1-N2-C3: 109.5
C1-N2-C4: 109.7
C3-N2-C4: 111.7
N2-C4-C5: 113.2
C4-C5-C6: 110.7
C5-C6-C7: 120.9
C5-C6-C12: 120.2
C7-C6-C12: 118.9
C6-C7-C8: 120.7
C7-C8-C9: 120.5
C8-C9-C10: 118.4
C9-C10-Br11: 119.2
C9-C10-C12: 121.6
Br11-C10-C12: 119.1

## CN(C)CCc1cccc(C#N)c1

bond: length (Å)
C1-N2: 1.452
N2-C3: 1.452
N2-C4: 1.453
C4-C5: 1.530
C5-C6: 1.503
C6:C7: 1.394
C7:C8: 1.392
C8:C9: 1.386
C9:C10: 1.397
C10-C11: 1.435
C11#N12: 1.158
C10:C13: 1.394
C13:C6: 1.393
C1-H14: 1.088
C1-H15: 1.101
C1-H16: 1.089
C3-H17: 1.089
C3-H18: 1.102
C3-H19: 1.088
C4-H20: 1.091
C4-H21: 1.103
C5-H22: 1.090
C5-H23: 1.091
C7-H24: 1.083
C8-H25: 1.081
C9-H26: 1.080
C13-H27: 1.080

angle: value (degrees)
C1-N2-C3: 109.8
C1-N2-C4: 110.5
C3-N2-C4: 111.6
N2-C4-C5: 113.1
C4-C5-C6: 112.5
C5-C6-C7: 120.7
C5-C6-C13: 120.7
C7-C6-C13: 118.5
C6-C7-C8: 121.3
C7-C8-C9: 120.1
C8-C9-C10: 119.0
C9-C10-C11: 119.7
C9-C10-C13: 120.7
C11-C10-C13: 119.5

## CN(C)CCc1cccc(S(C)(=O)=O)c1

bond: length (Å)
C1-N2: 1.452
N2-C3: 1.452
N2-C4: 1.454
C4-C5: 1.530
C5-C6: 1.502
C6:C7: 1.395
C7:C8: 1.392
C8:C9: 1.389
C9:C10: 1.391
C10-S11: 1.763
S11-C12: 1.768
S11=O13: 1.434
S11=O14: 1.434
C10:C15: 1.389
C15:C6: 1.393
C1-H16: 1.089
C1-H17: 1.101
C1-H18: 1.088
C3-H19: 1.089
C3-H20: 1.101
C3-H21: 1.089
C4-H22: 1.103
C4-H23: 1.091
C5-H24: 1.090
C5-H25: 1.091
C7-H26: 1.083
C8-H27: 1.081
C9-H28: 1.080
C12-H29: 1.087
C12-H30: 1.088
C12-H31: 1.086
C15-H32: 1.081

angle: value (degrees)
C1-N2-C3: 109.7
C1-N2-C4: 111.5
C3-N2-C4: 110.3
N2-C4-C5: 113.2
C4-C5-C6: 112.0
C5-C6-C7: 120.9
C5-C6-C15: 120.6
C7-C6-C15: 118.4
C6-C7-C8: 121.4
C7-C8-C9: 120.1
C8-C9-C10: 118.4
C9-C10-S11: 119.6
C9-C10-C15: 121.8
S11-C10-C15: 118.6

## CN(C)c1cccc(CCC(C)(C)C)c1

bond: length (Å)
C1-N2: 1.448
N2-C3: 1.448
N2-C4: 1.392
C4:C5: 1.405
C5:C6: 1.388
C6:C7: 1.389
C7:C8: 1.392
C8-C9: 1.505
C9-C10: 1.530
C10-C11: 1.535
C11-C12: 1.528
C11-C13: 1.527
C11-C14: 1.527
C8:C15: 1.392
C15:C4: 1.404
C1-H16: 1.088
C1-H17: 1.087
C1-H18: 1.097
C3-H19: 1.088
C3-H20: 1.086
C3-H21: 1.097
C5-H22: 1.078
C6-H23: 1.082
C7-H24: 1.082
C9-H25: 1.091
C9-H26: 1.091
C10-H27: 1.095
C10-H28: 1.094
C12-H29: 1.091
C12-H30: 1.091
C12-H31: 1.091
C13-H32: 1.090
C13-H33: 1.092
C13-H34: 1.091
C14-H35: 1.090
C14-H36: 1.091
C14-H37: 1.091
C15-H38: 1.080

angle: value (degrees)
C1-N2-C3: 115.3
C1-N2-C4: 117.3
C3-N2-C4: 117.4
N2-C4-C5: 121.2
N2-C4-C15: 121.1
C5-C4-C15: 117.7
C4-C5-C6: 120.4
C5-C6-C7: 121.2
C6-C7-C8: 119.4
C7-C8-C9: 120.7
C7-C8-C15: 119.5
C9-C8-C15: 119.7
C8-C9-C10: 111.2
C9-C10-C11: 116.2

## CN(C)c1cccc(CCC2CC2)c1

bond: length (Å)
C1-N2: 1.448
N2-C3: 1.448
N2-C4: 1.392
C4:C5: 1.404
C5:C6: 1.388
C6:C7: 1.388
C7:C8: 1.394
C8-C9: 1.505
C9-C10: 1.533
C10-C11: 1.505
C11-C12: 1.502
C12-C13: 1.507
C8:C14: 1.392
C14:C4: 1.405
C13-C11: 1.499
C1-H15: 1.097
C1-H16: 1.086
C1-H17: 1.088
C3-H18: 1.088
C3-H19: 1.097
C3-H20: 1.087
C5-H21: 1.078
C6-H22: 1.082
C7-H23: 1.082
C9-H24: 1.092
C9-H25: 1.092
C10-H26: 1.094
C10-H27: 1.093
C11-H28: 1.082
C12-H29: 1.079
C12-H30: 1.081
C13-H31: 1.080
C13-H32: 1.079
C14-H33: 1.080

angle: value (degrees)
C1-N2-C3: 115.2
C1-N2-C4: 117.4
C3-N2-C4: 117.3
N2-C4-C5: 121.2
N2-C4-C14: 121.1
C5-C4-C14: 117.7
C4-C5-C6: 120.4
C5-C6-C7: 121.2
C6-C7-C8: 119.4
C7-C8-C9: 120.3
C7-C8-C14: 119.5
C9-C8-C14: 120.1
C8-C9-C10: 112.4
C9-C10-C11: 113.0

## CN(C)c1cccc(CCC=O)c1

bond: length (Å)
C1-N2: 1.450
N2-C3: 1.447
N2-C4: 1.391
C4:C5: 1.404
C5:C6: 1.389
C6:C7: 1.388
C7:C8: 1.394
C8-C9: 1.508
C9-C10: 1.526
C10-C11: 1.504
C11=O12: 1.208
C8:C13: 1.390
C13:C4: 1.405
C1-H14: 1.088
C1-H15: 1.096
C1-H16: 1.087
C3-H17: 1.097
C3-H18: 1.086
C3-H19: 1.088
C5-H20: 1.078
C6-H21: 1.081
C7-H22: 1.082
C9-H23: 1.090
C9-H24: 1.090
C10-H25: 1.096
C10-H26: 1.093
C11-H27: 1.105
C13-H28: 1.078

angle: value (degrees)
C1-N2-C3: 115.3
C1-N2-C4: 117.3
C3-N2-C4: 117.4
N2-C4-C5: 121.4
N2-C4-C13: 120.7
C5-C4-C13: 117.9
C4-C5-C6: 120.4
C5-C6-C7: 121.1
C6-C7-C8: 119.3
C7-C8-C9: 120.0
C7-C8-C13: 119.7
C9-C8-C13: 120.3
C8-C9-C10: 112.3
C9-C10-C11: 114.4